## Enthalpies of isomers of C8H9N3, computed (isolated molecules, 298.15 K, machine-learned potential, ±2 kJ/mol)

| isomer | relative enthalpy (kJ/mol) |
| --- | --- |
| Nc1cc2cccc(N)c2[nH]1 | 0.0 |
| N#Cc1cccc(NCN)c1 | 59.0 |
| N#CCNc1cccc(N)c1 | 63.0 |
| N#CCc1ncccc1CN | 65.3 |
| CN(C)c1cccnc1C#N | 119.6 |